Computed positions (Å) and forces (eV/Å, ±0.009), a distorted molecule. Atoms in the order of the SMILES, hydrogens last

**CN(C)CC(=N)OCBr**

Energy above the relaxed shape: 3.784 eV

C1: at (2.056, 1.957, -0.302); force (-1.198, -3.277, 7.311)
N2: at (0.853, 1.174, 0.206); force (-3.229, 1.747, 0.254)
C3: at (-0.413, 1.954, -0.021); force (-1.334, -0.271, -3.920)
C4: at (0.573, -0.115, -0.421); force (6.244, 1.282, -0.527)
C5: at (-0.210, -1.072, 0.282); force (-3.575, 4.301, 10.142)
N6: at (-0.772, -0.860, 1.633); force (2.244, -2.222, -6.091)
O7: at (-0.571, -1.999, -0.438); force (-2.245, -7.346, -2.446)
C8: at (-1.461, -3.137, 0.192); force (-0.542, 4.194, -1.872)
Br9: at (-3.250, -2.444, -0.151); force (-0.063, -0.098, 0.484)
H10: at (2.000, 2.095, -1.246); force (-0.050, 0.932, -6.557)
H11: at (2.837, 1.275, 0.054); force (0.487, 0.637, -0.636)
H12: at (2.090, 2.878, 0.257); force (0.016, 0.202, 0.089)
H13: at (-0.497, 2.225, -1.291); force (0.154, -0.922, 2.975)
H14: at (-0.462, 2.960, 0.341); force (0.428, 0.310, 0.913)
H15: at (-1.452, 1.425, 0.192); force (2.595, 0.695, -0.093)
H16: at (0.311, -0.035, -1.474); force (-0.220, -0.101, -0.222)
H17: at (1.674, -0.542, -0.350); force (-1.845, 0.059, -0.790)
H18: at (-0.334, -0.009, 1.911); force (0.525, 0.893, 0.341)
H19: at (-1.536, -4.003, -0.388); force (1.232, -0.980, -0.913)
H20: at (-1.265, -3.192, 1.212); force (0.378, -0.036, 1.557)